Reaction energies (calculated, isolated molecules, 298.15 K, ±2 to 5 kJ/mol)

reaction	type	heat of reaction (kJ/mol)	ΔG (kJ/mol)
CC(C)(C)c1cc[nH]c1NC(=O)Cc1csnn1 + nitric acid, O[N+](=O)[O-] = CC(C)(C)c1cc[nH]c1NC(=O)Cc1nnsc1[N+](=O)[O-] + water, O	nitration of the aromatic ring with nitric acid	-75	-68
CC(C)(C)c1cc[nH]c1NC(=O)Cc1csnn1 + methane, C = CC(=O)Nc1[nH]ccc1C(C)(C)C + Cc1csnn1	exchange of groups with methane	17	0
CC(C)(C)c1cc[nH]c1NC(=O)Cc1csnn1 + nitric acid, O[N+](=O)[O-] = CC(C)(C)c1cc([N+](=O)[O-])[nH]c1NC(=O)Cc1csnn1 + water, O	nitration of the aromatic ring with nitric acid	-136	-129
CC(C)(C)c1cc[nH]c1NC(=O)Cc1csnn1 + chlorine, ClCl = CC(C)(C)c1c(Cl)c[nH]c1NC(=O)Cc1csnn1 + hydrogen chloride, Cl	chlorination of the aromatic ring	-108	-103
CC(C)(C)c1cc[nH]c1NC(=O)Cc1csnn1 + chlorine, ClCl = CC(C)(C)c1cc(Cl)[nH]c1NC(=O)Cc1csnn1 + hydrogen chloride, Cl	chlorination of the aromatic ring	-113	-111
CC(C)(C)c1cc[nH]c1NC(=O)Cc1csnn1 + chlorine, ClCl = CC(C)(C)c1cc[nH]c1NC(=O)C(Cl)c1csnn1 + hydrogen chloride, Cl	chlorination of a saturated carbon	-101	-98
CC(C)(C)c1cc[nH]c1NC(=O)Cc1csnn1 + water, O = CC(C)(C)c1cc[nH]c1N + O=C(O)Cc1csnn1	hydrolysis of the C(=O)-N bond	41	27
CC(C)(C)c1cc[nH]c1NC(=O)Cc1csnn1 + methane, C = ethane, CC + CC(C)c1cc[nH]c1NC(=O)Cc1csnn1	exchange of groups with methane	17	10
COC1CCN(S(C)(=O)=O)C(=O)C1 + chlorine, ClCl = COC1CCN(S(=O)(=O)CCl)C(=O)C1 + hydrogen chloride, Cl	chlorination of a saturated carbon	-99	-96
COC1CCN(S(C)(=O)=O)C(=O)C1 + chlorine, ClCl = CS(=O)(=O)N1CCC(OCCl)CC1=O + hydrogen chloride, Cl	chlorination of a saturated carbon	-133	-129
CC(=O)C(O)CF = CC(=O)C(=O)CF + hydrogen, [H][H]	loss of hydrogen from the alcohol	96	57
CC(=O)C(O)CF + chlorine, ClCl = CC(=O)C(O)C(F)Cl + hydrogen chloride, Cl	chlorination of a saturated carbon	-124	-120
CC(=O)C(O)CF + hydrogen cyanide, C#N = CC(O)(C#N)C(O)CF	addition of hydrogen cyanide to the carbonyl group	-42	7
CC(=O)C(O)CF + water, O = CC(O)(O)C(O)CF	hydration of the carbonyl group	-26	25
CC(=O)C(O)CF + methane, C = ethane, CC + O=CC(O)CF	exchange of groups with methane	46	43
CC(=O)C(O)CF + chlorine, ClCl = O=C(CCl)C(O)CF + hydrogen chloride, Cl	chlorination of a saturated carbon	-97	-93
CC(=O)C(O)CF + hydrogen, [H][H] = CC(O)C(O)CF	hydrogenation of the C=O bond	-64	-25
CC(=O)C(O)CF = CC(=O)C=CF + water, O	loss of water	42	-6
C#CC1CCN(Br)C1 + hydrogen, [H][H] = C=CC1CCN(Br)C1	hydrogenation of the C#C bond to C=C	-171	-134
C#CC1CCN(Br)C1 + chlorine, ClCl = C#CC1(Cl)CCN(Br)C1 + hydrogen chloride, Cl	chlorination of a saturated carbon	-112	-107
C#CC1CCN(Br)C1 + methane, C = acetylene, C#C + CC1CCN(Br)C1	exchange of groups with methane	26	26
C#CC1CCN(Br)C1 + chlorine, ClCl = C#CC1CC(Cl)N(Br)C1 + hydrogen chloride, Cl	chlorination of a saturated carbon	-136	-133
CC(=O)N1CC1C + methane, C = ethane, CC + CC1CN1C=O	exchange of groups with methane	40	39
CC(=O)N1CC1C + chlorine, ClCl = CC1CN1C(=O)CCl + hydrogen chloride, Cl	chlorination of a saturated carbon	-105	-100
COc1cc(C=O)on1 + methane, C = formaldehyde, C=O + COc1cc(C)on1	exchange of groups with methane	25	19
COc1cc(C=O)on1 + chlorine, ClCl = O=Cc1cc(OCCl)no1 + hydrogen chloride, Cl	chlorination of a saturated carbon	-116	-113
COc1cc(C=O)on1 + chlorine, ClCl = COc1noc(C=O)c1Cl + hydrogen chloride, Cl	chlorination of the aromatic ring	-95	-94
COc1cc(C=O)on1 + methylamine, CN = CN=Cc1cc(OC)no1 + water, O	imine formation with methylamine	-32	-27
COc1cc(C=O)on1 + methanol, CO = COc1cc(C(O)OC)on1	addition of methanol to the carbonyl group	-44	8
COc1cc(C=O)on1 + hydrogen, [H][H] = COc1cc(CO)on1	hydrogenation of the C=O bond	-73	-38
COc1cc(C=O)on1 + hydroxylamine, NO = COc1cc(C=NO)on1 + water, O	oxime formation	-64	-57
COc1cc(C=O)on1 + nitric acid, O[N+](=O)[O-] = COc1noc(C=O)c1[N+](=O)[O-] + water, O	nitration of the aromatic ring with nitric acid	-76	-71
CC(=O)Oc1cc(O)oc1OC(C)=O + chlorine, ClCl = CC(=O)Oc1oc(O)c(Cl)c1OC(C)=O + hydrogen chloride, Cl	chlorination of the aromatic ring	-105	-101
CC(=O)Oc1cc(O)oc1OC(C)=O + water, O = acetic acid, CC(=O)O + CC(=O)Oc1oc(O)cc1O	hydrolysis of the C(=O)-O bond	-10	-17
CC(=O)Oc1cc(O)oc1OC(C)=O + methane, C = ethane, CC + CC(=O)Oc1cc(O)oc1OC=O	exchange of groups with methane	50	49
CC(=O)Oc1cc(O)oc1OC(C)=O + chlorine, ClCl = CC(=O)Oc1oc(O)cc1OC(=O)CCl + hydrogen chloride, Cl	chlorination of a saturated carbon	-96	-93
CC(=O)Oc1cc(O)oc1OC(C)=O + chlorine, ClCl = CC(=O)Oc1cc(O)oc1OC(=O)CCl + hydrogen chloride, Cl	chlorination of a saturated carbon	-95	-92
CC(=O)Oc1cc(O)oc1OC(C)=O + water, O = acetic acid, CC(=O)O + CC(=O)Oc1cc(O)oc1O	hydrolysis of the C(=O)-O bond	-18	-27
CC(=O)Oc1cc(O)oc1OC(C)=O + nitric acid, O[N+](=O)[O-] = CC(=O)Oc1oc(O)c([N+](=O)[O-])c1OC(C)=O + water, O	nitration of the aromatic ring with nitric acid	-130	-121
C=CC1CC1S(C)=O + hydrogen bromide, Br = CC(Br)C1CC1S(C)=O	addition of hydrogen bromide to the C=C bond	-86	-40
C=CC1CC1S(C)=O + hydrogen bromide, Br = CS(=O)C1CC1CCBr	addition of hydrogen bromide to the C=C bond	-73	-26
C=CC1CC1S(C)=O + water, O = CS(=O)C1CC1CCO	addition of water to the C=C bond	-49	2
C=CC1CC1S(C)=O + hydrogen chloride, Cl = CS(=O)C1CC1CCCl	addition of hydrogen chloride to the C=C bond	-64	-18
C=CC1CC1S(C)=O + hydrogen, [H][H] = C=CC(C)CS(C)=O	opening of the three-membered ring with hydrogen	-146	-113
C=CC1CC1S(C)=O + 1,3-butadiene, C=CC=C = CS(=O)C1CC1C1CC=CCC1	Diels-Alder reaction with 1,3-butadiene	-169	-107
C=CC1CC1S(C)=O + methane, C = ethylene, C=C + CC1CC1S(C)=O	exchange of groups with methane	21	18
C=CC1CC1S(C)=O + bromine, BrBr = CS(=O)C1CC1C(Br)CBr	addition of bromine to the C=C bond	-119	-69
CC(C)c1ccc2ccc(S)nc2c1 + chlorine, ClCl = CC(C)c1cc2nc(S)ccc2cc1Cl + hydrogen chloride, Cl	chlorination of the aromatic ring	-117	-115
CC(C)c1ccc2ccc(S)nc2c1 + nitric acid, O[N+](=O)[O-] = CC(C)c1ccc2cc([N+](=O)[O-])c(S)nc2c1 + water, O	nitration of the aromatic ring with nitric acid	-101	-94
CC(C)c1ccc2ccc(S)nc2c1 + methane, C = ethane, CC + CCc1ccc2ccc(S)nc2c1	exchange of groups with methane	16	11
CC(C)c1ccc2ccc(S)nc2c1 + chlorine, ClCl = CC(C)(Cl)c1ccc2ccc(S)nc2c1 + hydrogen chloride, Cl	chlorination of a saturated carbon	-131	-125
CC(C)c1ccc2ccc(S)nc2c1 + nitric acid, O[N+](=O)[O-] = CC(C)c1cc([N+](=O)[O-])c2ccc(S)nc2c1 + water, O	nitration of the aromatic ring with nitric acid	-114	-108
CC(C)c1ccc2ccc(S)nc2c1 + chlorine, ClCl = CC(CCl)c1ccc2ccc(S)nc2c1 + hydrogen chloride, Cl	chlorination of a saturated carbon	-119	-117
CC(C)c1ccc2ccc(S)nc2c1 + chlorine, ClCl = CC(C)c1ccc2c(Cl)cc(S)nc2c1 + hydrogen chloride, Cl	chlorination of the aromatic ring	-122	-120
CC(=O)c1nnsc1SCc1ccccc1 + hydrogen peroxide, OO = CC(=O)c1nnsc1S(=O)Cc1ccccc1 + water, O	oxidation of the sulfur atom with hydrogen peroxide	-214	-208
CC(=O)c1nnsc1SCc1ccccc1 + nitric acid, O[N+](=O)[O-] = CC(=O)c1nnsc1SCc1ccccc1[N+](=O)[O-] + water, O	nitration of the aromatic ring with nitric acid	-117	-108
CC(=O)c1nnsc1SCc1ccccc1 + methanol, CO = COC(C)(O)c1nnsc1SCc1ccccc1	addition of methanol to the carbonyl group	-29	29
CC(=O)c1nnsc1SCc1ccccc1 + methane, C = ethane, CC + O=Cc1nnsc1SCc1ccccc1	exchange of groups with methane	44	41
CC(=O)c1nnsc1SCc1ccccc1 + hydrogen cyanide, C#N = CC(O)(C#N)c1nnsc1SCc1ccccc1	addition of hydrogen cyanide to the carbonyl group	-40	10
CC(=O)c1nnsc1SCc1ccccc1 + chlorine, ClCl = CC(=O)c1nnsc1SCc1cccc(Cl)c1 + hydrogen chloride, Cl	chlorination of the aromatic ring	-123	-119
CC(=O)c1nnsc1SCc1ccccc1 + chlorine, ClCl = CC(=O)c1nnsc1SC(Cl)c1ccccc1 + hydrogen chloride, Cl	chlorination of a saturated carbon	-111	-109
CC(=O)c1nnsc1SCc1ccccc1 + nitric acid, O[N+](=O)[O-] = CC(=O)c1nnsc1SCc1cccc([N+](=O)[O-])c1 + water, O	nitration of the aromatic ring with nitric acid	-128	-119
Cc1nc[nH]c1O + chlorine, ClCl = Oc1[nH]cnc1CCl + hydrogen chloride, Cl	chlorination of a saturated carbon	-124	-118
Cc1nc[nH]c1O + chlorine, ClCl = Cc1nc(Cl)[nH]c1O + hydrogen chloride, Cl	chlorination of the aromatic ring	-115	-113
CC(C)(C)COCc1ccccc1 + methane, C = neopentane, CC(C)(C)C + methoxymethylbenzene, COCc1ccccc1	exchange of groups with methane	25	20
CC(C)(C)COCc1ccccc1 + methane, C = COCC(C)(C)C + toluene, Cc1ccccc1	exchange of groups with methane	20	6
CC(C)(C)COCc1ccccc1 + chlorine, ClCl = CC(C)(CCl)COCc1ccccc1 + hydrogen chloride, Cl	chlorination of a saturated carbon	-123	-119
CC(C)(C)COCc1ccccc1 + nitric acid, O[N+](=O)[O-] = CC(C)(C)COCc1ccc([N+](=O)[O-])cc1 + water, O	nitration of the aromatic ring with nitric acid	-129	-122
CC(C)(C)COCc1ccccc1 + chlorine, ClCl = CC(C)(C)COCc1ccccc1Cl + hydrogen chloride, Cl	chlorination of the aromatic ring	-125	-123
CC(C)(C)COCc1ccccc1 + chlorine, ClCl = CC(C)(C)C(Cl)OCc1ccccc1 + hydrogen chloride, Cl	chlorination of a saturated carbon	-146	-142
CC(C)(C)COCc1ccccc1 + nitric acid, O[N+](=O)[O-] = CC(C)(C)COCc1ccccc1[N+](=O)[O-] + water, O	nitration of the aromatic ring with nitric acid	-121	-114
CC(C)(C)COCc1ccccc1 + chlorine, ClCl = CC(C)(C)COCc1ccc(Cl)cc1 + hydrogen chloride, Cl	chlorination of the aromatic ring	-123	-120